# Reaction enthalpies from bond strengths (calculated, isolated molecules, 298.15 K, bond dissociation enthalpies in kJ/mol, from a machine-learned potential, ±2 kJ/mol)

CCN1CCC(C=O)C1 + OO (hydrogen peroxide) → CCO (ethanol) + O=CC1CCN(O)C1
Broken: C-N in CCN1CCC(C=O)C1 326.9, O-O in OO (hydrogen peroxide) 209.5
Formed: C-O in CCO (ethanol) 392.7, N-O in O=CC1CCN(O)C1 252.1
ΔH = 536.4 - 644.8 = -108.4 kJ/mol

CCN1CCC(CO)C1 + O (water) → OO (hydrogen peroxide) + CCN1CCC(C)C1
Broken: O-C in CCN1CCC(CO)C1 406.6, O-H in O (water) 496.4
Formed: O-O in OO (hydrogen peroxide) 209.5, C-H in CCN1CCC(C)C1 424.6
ΔH = 903.0 - 634.1 = 268.9 kJ/mol